## Calculated conformers (gas phase, atoms numbered as in the SMILES, hydrogens last, machine-learned potential, ±0.004 eV)

### O=C(CCl)CB(O)O

{"conformer": "1", "shape": "O1-C2-C3-Cl4 -134°; O1-C2-C5-B6 -36°; C2-C5-B6-O7 25°; C5-B6-O7-H13 -2°; C5-B6-O8-H14 -178°; hydrogen bond O7-H···O1 1.94 Å", "delta_e_ev": 0.000}
{"conformer": "2", "shape": "O1-C2-C3-Cl4 -2°; O1-C2-C5-B6 -38°; C2-C5-B6-O7 -156°; C5-B6-O7-H13 -178°; C5-B6-O8-H14 -2°; hydrogen bond O8-H···O1 1.95 Å", "delta_e_ev": 0.017}
{"conformer": "3", "shape": "O1-C2-C3-Cl4 -157°; O1-C2-C5-B6 -113°; C2-C5-B6-O7 -177°; C5-B6-O7-H13 2°; C5-B6-O8-H14 180°", "delta_e_ev": 0.118}
{"conformer": "4", "shape": "O1-C2-C3-Cl4 128°; O1-C2-C5-B6 -53°; C2-C5-B6-O7 34°; C5-B6-O7-H13 -3°; C5-B6-O8-H14 4°; hydrogen bond O7-H···O1 2.03 Å", "delta_e_ev": 0.124}

### COC(=O)[C@H]1C[C@H](C(=O)N2CCOC2)C[C@H]2C[C@H]3CCCC[C@H]3[C@H]21

{"conformer": "1", "shape": "C1-O2-C3-O4 -1°; O2-C3-C5-C6 168°; C6-C7-C8-O9 -114°; C7-C8-N10-C11 14°; C3 on C5 equatorial; C8 on C7 axial; C17 on C16 equatorial; C23 on C24 axial; C17 on C18 axial; C24 on C23 equatorial", "delta_e_ev": 0.000}
{"conformer": "2", "shape": "C1-O2-C3-O4 -2°; O2-C3-C5-C6 170°; C6-C7-C8-O9 -118°; C7-C8-N10-C11 172°; C3 on C5 equatorial; C8 on C7 axial; C17 on C16 equatorial; C23 on C24 axial; C17 on C18 axial; C24 on C23 equatorial", "delta_e_ev": 0.001}
{"conformer": "3", "shape": "C1-O2-C3-O4 1°; O2-C3-C5-C6 -9°; C6-C7-C8-O9 -119°; C7-C8-N10-C11 172°; C3 on C5 equatorial; C8 on C7 axial; C17 on C16 equatorial; C23 on C24 axial; C17 on C18 axial; C24 on C23 equatorial", "delta_e_ev": 0.063}
{"conformer": "4", "shape": "C1-O2-C3-O4 0°; O2-C3-C5-C6 7°; C6-C7-C8-O9 -26°; C7-C8-N10-C11 -8°; C3 on C5 equatorial; C8 on C7 axial; C17 on C16 equatorial; C23 on C24 axial; C17 on C18 axial; C24 on C23 equatorial", "delta_e_ev": 0.070}
{"conformer": "5", "shape": "C1-O2-C3-O4 1°; O2-C3-C5-C6 -8°; C6-C7-C8-O9 -79°; C7-C8-N10-C11 -175°", "delta_e_ev": 0.294}

### COC(=O)[C@H]1C[C@H](C(=O)N2CCOC2)C[C@H]2C[C@H]3CCCC[C@@H]3[C@@H]21

{"conformer": "1", "shape": "C1-O2-C3-O4 -1°; O2-C3-C5-C6 120°; C6-C7-C8-O9 -84°; C7-C8-N10-C11 -5°", "delta_e_ev": 0.000}
{"conformer": "2", "shape": "C1-O2-C3-O4 1°; O2-C3-C5-C6 90°; C6-C7-C8-O9 -34°; C7-C8-N10-C11 3°", "delta_e_ev": 0.026}
{"conformer": "3", "shape": "C1-O2-C3-O4 1°; O2-C3-C5-C6 91°; C6-C7-C8-O9 -38°; C7-C8-N10-C11 175°", "delta_e_ev": 0.034}
{"conformer": "4", "shape": "C1-O2-C3-O4 0°; O2-C3-C5-C6 -57°; C6-C7-C8-O9 -84°; C7-C8-N10-C11 -171°", "delta_e_ev": 0.056}
{"conformer": "5", "shape": "C1-O2-C3-O4 0°; O2-C3-C5-C6 -58°; C6-C7-C8-O9 -20°; C7-C8-N10-C11 -180°", "delta_e_ev": 0.096}

### COC(=O)[C@H]1C[C@H](C(=O)N2CCOC2)C[C@@H]2C[C@@H]3CCCC[C@@H]3[C@@H]21

{"conformer": "1", "shape": "C1-O2-C3-O4 0°; O2-C3-C5-C6 135°; C6-C7-C8-O9 -37°; C7-C8-N10-C11 172°", "delta_e_ev": 0.000}
{"conformer": "2", "shape": "C1-O2-C3-O4 0°; O2-C3-C5-C6 67°; C6-C7-C8-O9 -83°; C7-C8-N10-C11 -170°", "delta_e_ev": 0.006}
{"conformer": "3", "shape": "C1-O2-C3-O4 0°; O2-C3-C5-C6 -43°; C6-C7-C8-O9 -88°; C7-C8-N10-C11 -173°", "delta_e_ev": 0.022}
{"conformer": "4", "shape": "C1-O2-C3-O4 0°; O2-C3-C5-C6 -90°; C6-C7-C8-O9 -35°; C7-C8-N10-C11 177°", "delta_e_ev": 0.068}

### COc1ccc(CBC2CCC2)cc1

{"conformer": "1", "shape": "C1-O2-C3-C4 -1°; C5-C6-C7-B8 -82°; C6-C7-B8-C9 -85°; C7-B8-C9-C10 -145°", "delta_e_ev": 0.000}
{"conformer": "2", "shape": "C1-O2-C3-C4 0°; C5-C6-C7-B8 91°; C6-C7-B8-C9 -88°; C7-B8-C9-C10 128°", "delta_e_ev": 0.002}
{"conformer": "3", "shape": "C1-O2-C3-C4 -179°; C5-C6-C7-B8 -82°; C6-C7-B8-C9 0°; C7-B8-C9-C10 -86°", "delta_e_ev": 0.007}
{"conformer": "4", "shape": "C1-O2-C3-C4 -180°; C5-C6-C7-B8 -84°; C6-C7-B8-C9 4°; C7-B8-C9-C10 -89°", "delta_e_ev": 0.039}
{"conformer": "5", "shape": "C1-O2-C3-C4 0°; C5-C6-C7-B8 100°; C6-C7-B8-C9 -89°; C7-B8-C9-C10 0°", "delta_e_ev": 0.041}

### CC(=O)NC[C@H](N)NC(C)=O

{"conformer": "1", "shape": "C1-C2-N4-C5 175°; C2-N4-C5-C6 88°; N4-C5-C6-N7 -78°; C5-C6-N7-H19 143°; C5-C6-N8-C9 -76°; hydrogen bond N7-H···O3 2.08 Å", "delta_e_ev": 0.000}
{"conformer": "2", "shape": "C1-C2-N4-C5 -180°; C2-N4-C5-C6 -74°; N4-C5-C6-N7 86°; C5-C6-N7-H19 87°; C5-C6-N8-C9 -46°; hydrogen bond N7-H···O3 2.08 Å", "delta_e_ev": 0.012}
{"conformer": "3", "shape": "C1-C2-N4-C5 -178°; C2-N4-C5-C6 -89°; N4-C5-C6-N7 56°; C5-C6-N7-H19 143°; C5-C6-N8-C9 -77°; hydrogen bond N7-H···O3 2.13 Å", "delta_e_ev": 0.025}
{"conformer": "4", "shape": "C1-C2-N4-C5 167°; C2-N4-C5-C6 -90°; N4-C5-C6-N7 176°; C5-C6-N7-H19 172°; C5-C6-N8-C9 -90°", "delta_e_ev": 0.027}
{"conformer": "5", "shape": "C1-C2-N4-C5 180°; C2-N4-C5-C6 -177°; N4-C5-C6-N7 -179°; C5-C6-N7-H19 40°; C5-C6-N8-C9 -89°; hydrogen bond N4-H···O11 2.01 Å", "delta_e_ev": 0.028}